Electron affinities of radicals, calculated (isolated molecules, 298.15 K, from a machine-learned potential, ±0.5 kcal/mol):

radical             anion                electron affinity (kcal/mol)
CCNC(=O)[C](N)Cl    CCNC(=O)[C-](N)Cl    27.6
CN(C)c1cc([NH])on1  CN(C)c1cc([NH-])on1  46.2
[O]CCOC(=O)NCCO     O=C(NCCO)OCC[O-]     48.9
[O]CCNC(=O)OCCO     O=C(NCC[O-])OCCO     68.1
CC[N]C(=O)C(N)Cl    CC[N-]C(=O)C(N)Cl    72.1
O=C([N]CCO)OCCO     O=C([N-]CCO)OCCO     76.8